## Bond lengths and angles (calculated, gas phase, atoms numbered as in the SMILES, hydrogens last)

### CC(C)(C)CC[C@H](F)CCl

| bond | length (Å) |
| --- | --- |
| C1-C2 | 1.528 |
| C2-C3 | 1.527 |
| C2-C4 | 1.527 |
| C2-C5 | 1.535 |
| C5-C6 | 1.523 |
| C6-C7 | 1.509 |
| C7-F8 | 1.397 |
| C7-C9 | 1.515 |
| C9-Cl10 | 1.780 |

| angle | value (degrees) |
| --- | --- |
| C1-C2-C3 | 109.6 |
| C1-C2-C4 | 108.9 |
| C1-C2-C5 | 110.8 |
| C3-C2-C4 | 109.0 |
| C3-C2-C5 | 110.9 |
| C4-C2-C5 | 107.6 |
| C2-C5-C6 | 115.9 |
| C5-C6-C7 | 111.8 |
| C6-C7-F8 | 109.0 |
| C6-C7-C9 | 114.5 |
| F8-C7-C9 | 105.3 |
| C7-C9-Cl10 | 110.6 |

### C1CSCC[C@H]2SCC[C@@H]2C1

| bond | length (Å) |
| --- | --- |
| C1-C2 | 1.521 |
| C2-S3 | 1.815 |
| S3-C4 | 1.815 |
| C4-C5 | 1.528 |
| C5-C6 | 1.530 |
| C6-S7 | 1.834 |
| S7-C8 | 1.809 |
| C8-C9 | 1.516 |
| C9-C10 | 1.531 |
| C10-C11 | 1.531 |
| C11-C1 | 1.524 |
| C10-C6 | 1.549 |

| angle | value (degrees) |
| --- | --- |
| C2-C1-C11 | 117.3 |
| C1-C2-S3 | 117.3 |
| C2-S3-C4 | 102.6 |
| S3-C4-C5 | 115.8 |
| C4-C5-C6 | 117.8 |
| C5-C6-S7 | 109.0 |
| C5-C6-C10 | 114.4 |
| S7-C6-C10 | 107.2 |
| C6-S7-C8 | 93.3 |
| S7-C8-C9 | 103.9 |
| C8-C9-C10 | 107.3 |
| C9-C10-C11 | 110.0 |
| C9-C10-C6 | 109.0 |
| C11-C10-C6 | 113.6 |

### C[Si](C)(C)[C@]1(Cl)CCCN(C(N)=O)CS1

| bond | length (Å) |
| --- | --- |
| C1-Si2 | 1.866 |
| Si2-C3 | 1.861 |
| Si2-C4 | 1.864 |
| Si2-C5 | 1.923 |
| C5-Cl6 | 1.831 |
| C5-C7 | 1.542 |
| C7-C8 | 1.530 |
| C8-C9 | 1.520 |
| C9-N10 | 1.453 |
| N10-C11 | 1.379 |
| C11-N12 | 1.382 |
| C11=O13 | 1.216 |
| N10-C14 | 1.424 |
| C14-S15 | 1.842 |
| S15-C5 | 1.800 |

| angle | value (degrees) |
| --- | --- |
| C1-Si2-C3 | 111.1 |
| C1-Si2-C4 | 109.9 |
| C1-Si2-C5 | 107.5 |
| C3-Si2-C4 | 110.4 |
| C3-Si2-C5 | 109.1 |
| C4-Si2-C5 | 108.7 |
| Si2-C5-Cl6 | 105.1 |
| Si2-C5-C7 | 110.2 |
| Si2-C5-S15 | 105.3 |
| Cl6-C5-C7 | 109.4 |
| Cl6-C5-S15 | 110.1 |
| C7-C5-S15 | 116.2 |
| C5-C7-C8 | 118.9 |
| C7-C8-C9 | 115.7 |